Electron affinities of radicals, computed (isolated molecules, 298.15 K, ±2 kJ/mol)

radical,anion,electron affinity (kJ/mol)
COC(=O)CNC(=O)[C](N)C(=O)OC,COC(=O)CNC(=O)[C-](N)C(=O)OC,165.5
COC(=O)[CH]NC(=O)C(N)C(=O)OC,COC(=O)[CH-]NC(=O)C(N)C(=O)OC,165.6
COC(=O)CNC(=O)C([NH])C(=O)OC,COC(=O)CNC(=O)C([NH-])C(=O)OC,182.9
COC(=O)C[N]C(=O)C(N)C(=O)OC,COC(=O)C[N-]C(=O)C(N)C(=O)OC,324.5